Computed conformers (isolated molecules, atoms numbered as in the SMILES, hydrogens last, from a machine-learned potential, ±0.1 kcal/mol)

**COc1ccc([C@@H](CC=O)COC(C)=O)cc1**

conformer	shape	energy above the lowest (kcal/mol)
1	C1-O2-C3-C4 0°; C5-C6-C7-C8 137°; C6-C7-C8-C9 -153°; C7-C8-C9-O10 9°; C6-C7-C11-O12 180°	0.00
2	C1-O2-C3-C4 180°; C5-C6-C7-C8 146°; C6-C7-C8-C9 -154°; C7-C8-C9-O10 11°; C6-C7-C11-O12 178°	0.15
3	C1-O2-C3-C4 -180°; C5-C6-C7-C8 131°; C6-C7-C8-C9 -167°; C7-C8-C9-O10 18°; C6-C7-C11-O12 -63°	0.84
4	C1-O2-C3-C4 -1°; C5-C6-C7-C8 114°; C6-C7-C8-C9 -71°; C7-C8-C9-O10 -11°; C6-C7-C11-O12 53°	1.15
5	C1-O2-C3-C4 180°; C5-C6-C7-C8 -60°; C6-C7-C8-C9 -163°; C7-C8-C9-O10 5°; C6-C7-C11-O12 62°	1.19

**COc1ccc([C@@H](CC=O)C[N+](=O)[O-])cc1**

conformer	shape	energy above the lowest (kcal/mol)
1	C1-O2-C3-C4 179°; C5-C6-C7-C8 133°; C6-C7-C8-C9 -169°; C7-C8-C9-O10 4°; C6-C7-C11-N12 -60°	0.00
2	C1-O2-C3-C4 -1°; C5-C6-C7-C8 -64°; C6-C7-C8-C9 -70°; C7-C8-C9-O10 -10°; C6-C7-C11-N12 177°	0.66
3	C1-O2-C3-C4 180°; C5-C6-C7-C8 -84°; C6-C7-C8-C9 71°; C7-C8-C9-O10 3°; C6-C7-C11-N12 173°	1.33
4	C1-O2-C3-C4 179°; C5-C6-C7-C8 126°; C6-C7-C8-C9 -73°; C7-C8-C9-O10 -11°; C6-C7-C11-N12 -62°	1.38
5	C1-O2-C3-C4 180°; C5-C6-C7-C8 -56°; C6-C7-C8-C9 -73°; C7-C8-C9-O10 -12°; C6-C7-C11-N12 -62°	1.42

**COc1ccc([C@@H](CO)CC=O)cc1**

conformer	shape	energy above the lowest (kcal/mol)
1	C1-O2-C3-C4 180°; C5-C6-C7-C8 126°; C6-C7-C8-O9 -57°; C7-C8-O9-H23 53°; C6-C7-C10-C11 72°	0.00
2	C1-O2-C3-C4 -180°; C5-C6-C7-C8 133°; C6-C7-C8-O9 79°; C7-C8-O9-H23 80°; C6-C7-C10-C11 180°; hydrogen bond O9-H···O12 2.12 Å	0.10
3	C1-O2-C3-C4 179°; C5-C6-C7-C8 -49°; C6-C7-C8-O9 79°; C7-C8-O9-H23 79°; C6-C7-C10-C11 180°; hydrogen bond O9-H···O12 2.12 Å	0.16
4	C1-O2-C3-C4 -180°; C5-C6-C7-C8 122°; C6-C7-C8-O9 -176°; C7-C8-O9-H23 69°; C6-C7-C10-C11 74°	0.29
5	C1-O2-C3-C4 1°; C5-C6-C7-C8 108°; C6-C7-C8-O9 -60°; C7-C8-O9-H23 58°; C6-C7-C10-C11 168°	0.51

**COc1ccc([C@@H](C[SiH3])CC=O)cc1**

conformer	shape	energy above the lowest (kcal/mol)
1	C1-O2-C3-C4 -179°; C5-C6-C7-C8 117°; C6-C7-C8-Si9 -57°; C6-C7-C10-C11 165°; C7-C10-C11-O12 -6°	0.00
2	C1-O2-C3-C4 180°; C5-C6-C7-C8 -58°; C6-C7-C8-Si9 -56°; C6-C7-C10-C11 70°; C7-C10-C11-O12 13°	0.01
3	C1-O2-C3-C4 -179°; C5-C6-C7-C8 122°; C6-C7-C8-Si9 -56°; C6-C7-C10-C11 69°; C7-C10-C11-O12 12°	0.29
4	C1-O2-C3-C4 -179°; C5-C6-C7-C8 115°; C6-C7-C8-Si9 -56°; C6-C7-C10-C11 172°; C7-C10-C11-O12 123°	0.68
5	C1-O2-C3-C4 -180°; C5-C6-C7-C8 134°; C6-C7-C8-Si9 -161°; C6-C7-C10-C11 72°; C7-C10-C11-O12 13°	1.14

**COc1ccc(C[C@@H](C)CC=O)cc1**

conformer	shape	energy above the lowest (kcal/mol)
1	C1-O2-C3-C4 1°; C5-C6-C7-C8 112°; C6-C7-C8-C9 176°; C7-C8-C10-C11 166°; C8-C10-C11-O12 -7°	0.00
2	C1-O2-C3-C4 -179°; C5-C6-C7-C8 111°; C6-C7-C8-C9 176°; C7-C8-C10-C11 166°; C8-C10-C11-O12 -8°	0.03
3	C1-O2-C3-C4 179°; C5-C6-C7-C8 73°; C6-C7-C8-C9 69°; C7-C8-C10-C11 72°; C8-C10-C11-O12 6°	0.10
4	C1-O2-C3-C4 -1°; C5-C6-C7-C8 74°; C6-C7-C8-C9 69°; C7-C8-C10-C11 71°; C8-C10-C11-O12 6°	0.13
5	C1-O2-C3-C4 178°; C5-C6-C7-C8 84°; C6-C7-C8-C9 -71°; C7-C8-C10-C11 65°; C8-C10-C11-O12 5°	0.31

**COc1ccc(C[C@@H](C=O)CC=O)cc1**

conformer	shape	energy above the lowest (kcal/mol)
1	C1-O2-C3-C4 1°; C5-C6-C7-C8 108°; C6-C7-C8-C9 174°; C7-C8-C9-O10 107°; C7-C8-C11-C12 170°	0.00
2	C1-O2-C3-C4 180°; C5-C6-C7-C8 106°; C6-C7-C8-C9 173°; C7-C8-C9-O10 108°; C7-C8-C11-C12 170°	0.06
3	C1-O2-C3-C4 179°; C5-C6-C7-C8 73°; C6-C7-C8-C9 -79°; C7-C8-C9-O10 132°; C7-C8-C11-C12 65°	0.17
4	C1-O2-C3-C4 -180°; C5-C6-C7-C8 72°; C6-C7-C8-C9 66°; C7-C8-C9-O10 127°; C7-C8-C11-C12 76°	0.54
5	C1-O2-C3-C4 -180°; C5-C6-C7-C8 73°; C6-C7-C8-C9 58°; C7-C8-C9-O10 94°; C7-C8-C11-C12 173°	0.69